Computed electron affinities of radicals (isolated molecules, 298.15 K, from a machine-learned potential, ±2 kJ/mol)

radical: anion, electron affinity (kJ/mol)
C=Cc1cccc(OC)c1C[NH]: C=Cc1cccc(OC)c1C[NH-], 110.5
C=Cc1cccc([NH])c1N: C=Cc1cccc([NH-])c1N, 154.7
C=Cc1cccc(N)c1[NH]: C=Cc1cccc(N)c1[NH-], 160.2
[CH2]C(=O)Nc1cccc(CO)c1C(C)C: [CH2-]C(=O)Nc1cccc(CO)c1C(C)C, 194.0
[CH2]C(=O)Nc1c(CN)cccc1C(C)=O: [CH2-]C(=O)Nc1c(CN)cccc1C(C)=O, 210.7
[CH2]C(=O)Oc1c(C)cccc1Cl: [CH2-]C(=O)Oc1c(C)cccc1Cl, 215.5
[CH2]C(=O)Nc1cccc(C(F)(F)F)c1C(F)(F)F: [CH2-]C(=O)Nc1cccc(C(F)(F)F)c1C(F)(F)F, 233.0
CC(=O)Nc1cccc(C[O])c1C(C)C: CC(=O)Nc1cccc(C[O-])c1C(C)C, 239.0
[CH2]C(=O)Nc1cccc(F)c1O: [CH2-]C(=O)Nc1cccc(F)c1O, 248.6
CC(=O)Nc1cccc(F)c1[O]: CC(=O)Nc1cccc(F)c1[O-], 256.9
[CH2]C(=O)Oc1cccc(Br)c1[N+](=O)[O-]: [CH2-]C(=O)Oc1cccc(Br)c1[N+](=O)[O-], 260.4
[CH2]C(=O)c1cccc(CN)c1NC(C)=O: [CH2-]C(=O)c1cccc(CN)c1NC(C)=O, 266.0
CC(=O)[N]c1cccc(CO)c1C(C)C: CC(=O)[N-]c1cccc(CO)c1C(C)C, 269.1
CC(=O)[N]c1c(CN)cccc1C(C)=O: CC(=O)[N-]c1c(CN)cccc1C(C)=O, 296.7
CC(=O)[N]c1cccc(F)c1O: CC(=O)[N-]c1cccc(F)c1O, 305.0
CC(=O)[N]c1cccc(C(F)(F)F)c1C(F)(F)F: CC(=O)[N-]c1cccc(C(F)(F)F)c1C(F)(F)F, 324.5